# Bond lengths and angles of COC(=O)NC(=O)[C@H]1[C@@H](N)CCC[C@H]1SC (computed, gas phase, atoms numbered as in the SMILES, hydrogens last)

bond,length (Å)
C1-O2,1.431
O2-C3,1.329
C3=O4,1.207
C3-N5,1.386
N5-C6,1.379
C6=O7,1.209
C6-C8,1.532
C8-C9,1.537
C9-N10,1.468
C9-C11,1.532
C11-C12,1.525
C12-C13,1.524
C13-C14,1.528
C14-S15,1.824
S15-C16,1.799
C14-C8,1.538

angle,value (degrees)
C1-O2-C3,113.6
O2-C3-O4,125.1
O2-C3-N5,113.4
O4-C3-N5,121.6
C3-N5-C6,129.5
N5-C6-O7,125.8
N5-C6-C8,114.8
O7-C6-C8,119.4
C6-C8-C9,118.6
C6-C8-C14,109.4
C9-C8-C14,114.2
C8-C9-N10,112.5
C8-C9-C11,108.9
N10-C9-C11,113.9